**Enthalpies of isomers (computed, isolated molecules, 298.15 K)**

C6H12O4S (±2 kJ/mol):

isomer: relative enthalpy (kJ/mol)
CS(=O)(=O)[C@@H]1CCC[C@@H](O)O1: 23
C[S@@](=O)COCOC[C@@H]1CO1: 278
COC(=O)C[C@@H](CO)[S@@](C)=O: 45
CC(=O)CCCOS(C)(=O)=O: 0
CC(=O)C[C@@H](CO)S(C)(=O)=O: 14
CS(=O)(=O)[C@@H]1CO[C@H](CO)C1: 57
CO[C@@H]1C[C@@H](S(C)(=O)=O)CO1: 72
COS(=O)(=O)OCC1CCC1: 108
C=CCOCOCS(C)(=O)=O: 168
COC(=O)COCOCSC: 75
CSCOCOCOC(C)=O: 38
CO[C@@H]1CO[C@@H](S(C)(=O)=O)C1: 101

C7H14BrN (±0.8 kJ/mol):

CN(C)[C@@H]1CCC[C@@H]1Br: 1
CN(C)[C@@H]1CCC[C@H]1Br: 0

C9H15PS (±2 kJ/mol):

CS/C=C/C=C/C=C/P(C)C: 148
CC(C)c1ccc(P(C)C)s1: 0

C10H19N4O6P (±1.3 kJ/mol):

CC(=O)N[C@@]1([N+](=O)[O-])COCN[C@@H]1NC(=O)[C@H](O)P(C)C: 0
CC(=O)N[C@@]1([N+](=O)[O-])COCN[C@@H]1NC(=O)[C@@H](O)P(C)C: 7
CC(=O)N[C@@]1([N+](=O)[O-])COCN[C@H]1NC(=O)[C@H](O)P(C)C: 22
CC(=O)N[C@@]1([N+](=O)[O-])COCN[C@H]1NC(=O)[C@@H](O)P(C)C: 17

C14H15NO (±1.1 kJ/mol):

COc1ccc([C@@H]2C=CCC[C@@H]2C#N)cc1: 3
COc1ccc([C@@H]2C=CCC[C@H]2C#N)cc1: 0

C9H7NO2 (±2 kJ/mol):

C#Cc1cc(C(=O)OC)ccn1: 143
O=C(O)CC#Cc1ccncc1: 98
C#CCC(=O)/N=C/c1ccco1: 252
NC(=O)c1cccc2cocc12: 0
C#CCc1cccnc1C(=O)O: 93
N#Cc1cccc(OCC=O)c1: 80